Molecules in contact, computed (gas phase, best geometry found, against the relaxed molecules far apart, from a machine-learned potential, ±0.1 kcal/mol)

| pair | energy gained on contact (kcal/mol) | closest contact |
| --- | --- | --- |
| C=CC/C=C/Br with acetylene, C#C | 2.5 | Br···H 2.93 Å |
| ammonia, N with cyclopentadiene, C1=CCC=C1 | 3.0 | H···H 2.56 Å |
| COCCC=S with N-methylacetamide, CNC(C)=O | 6.4 | O···H 1.96 Å |

17
C=CC/C=C/Br and C#C, energy gained on contact 2.5 kcal/mol
C 1.895 1.376 1.371
C 0.740 0.872 0.940
C -0.139 1.542 -0.077
C -0.327 0.672 -1.286
C -1.517 0.226 -1.669
Br -1.741 -0.915 -3.156
H 2.263 2.327 1.007
H 2.499 0.854 2.098
H 0.397 -0.088 1.309
H 0.312 2.491 -0.373
H -1.116 1.763 0.360
H 0.560 0.384 -1.837
H -2.444 0.457 -1.167
C -0.502 -2.838 0.059
C -0.188 -3.141 1.181
H -0.781 -2.569 -0.932
H 0.089 -3.414 2.169

15
N and C1=CCC=C1, energy gained on contact 3.0 kcal/mol
N 1.435 1.074 1.655
H 1.542 1.818 2.331
H 0.541 1.215 1.200
H 1.353 0.213 2.178
C -1.171 -1.080 0.168
C 0.032 -1.427 -0.327
C 0.519 -0.354 -1.254
C -0.591 0.652 -1.216
C -1.561 0.219 -0.387
H -1.764 -1.654 0.864
H 0.584 -2.326 -0.104
H 0.691 -0.733 -2.265
H 1.461 0.076 -0.904
H -0.590 1.574 -1.776
H -2.483 0.733 -0.162